**Conformers of C=C(/C=C\C(=O)O)Cc1ccccc1 (calculated, isolated molecules, atoms numbered as in the SMILES, hydrogens last, machine-learned potential, ±0.4 kJ/mol)**

{"conformer": "1", "shape": "C1-C2-C3-C4 -168°; C3-C4-C5-O6 33°; C4-C5-O7-H19 -178°; C1-C2-C8-C9 -118°; C2-C8-C9-C10 -137°", "delta_e_kj_per_mol": 0.00}
{"conformer": "2", "shape": "C1-C2-C3-C4 169°; C3-C4-C5-O6 -30°; C4-C5-O7-H19 177°; C1-C2-C8-C9 12°; C2-C8-C9-C10 79°", "delta_e_kj_per_mol": 3.77}
{"conformer": "3", "shape": "C1-C2-C3-C4 -112°; C3-C4-C5-O6 -2°; C4-C5-O7-H19 -179°; C1-C2-C8-C9 13°; C2-C8-C9-C10 -99°", "delta_e_kj_per_mol": 4.21}
{"conformer": "4", "shape": "C1-C2-C3-C4 -53°; C3-C4-C5-O6 2°; C4-C5-O7-H19 179°; C1-C2-C8-C9 121°; C2-C8-C9-C10 -39°", "delta_e_kj_per_mol": 4.53}
{"conformer": "5", "shape": "C1-C2-C3-C4 -64°; C3-C4-C5-O6 -20°; C4-C5-O7-H19 178°; C1-C2-C8-C9 -120°; C2-C8-C9-C10 -108°", "delta_e_kj_per_mol": 7.78}